Isomers, calculated (isolated molecules, 298.15 K)

**C8H12O5S (±0.01 eV)**

| isomer | enthalpy above the lowest of these (eV) |
| --- | --- |
| CS(=O)(=O)[C@@H]1CCC(=O)[C@@H](C(=O)O)C1 | 0.000 |
| CS(=O)(=O)[C@@H]1CCC(=O)[C@H](C(=O)O)C1 | 0.020 |

**C11H8ClNO (±0.03 eV)**

| isomer | enthalpy above the lowest of these (eV) |
| --- | --- |
| NC(=O)c1ccc2cccc(Cl)c2c1 | 0.000 |
| NC(=O)c1cccc2ccc(Cl)cc12 | 0.089 |
| Oc1cc(-c2ccc(Cl)cc2)ccn1 | 0.593 |
| O=c1cc(-c2ccc(Cl)cc2)cc[nH]1 | 0.631 |
| O=c1ccn(-c2ccc(Cl)cc2)cc1 | 1.366 |
| N#Cc1ccc([C@@H](C=O)/C=C\Cl)cc1 | 2.103 |